Distorted molecules: calculated positions (Å) and forces (eV/Å, ±0.009); atoms in the order of the SMILES, hydrogens last

C=CC/N=C/C=C\CC(C)=O

Energy above the relaxed shape: 2.683 eV

24
positions, forces
C 1.605 -1.186 1.585 9.758 -4.049 0.503
C 2.606 -0.653 0.815 -3.862 0.994 -0.116
C 2.325 0.464 -0.168 -0.109 2.199 2.774
N 0.941 0.809 -0.116 -2.092 -3.222 -2.548
C 0.360 1.849 0.262 6.090 1.682 1.247
C -0.962 2.182 0.264 -3.853 5.337 2.677
C -1.998 1.575 -0.248 -2.045 -1.294 -0.473
C -1.875 0.301 -0.962 -0.012 0.007 -1.357
C -1.618 -0.909 -0.158 1.154 -0.164 -0.947
C -1.058 -2.082 -0.826 0.636 -0.505 -1.901
O -1.768 -0.925 1.008 -0.850 0.175 3.643
H 0.644 -1.091 1.638 -5.310 1.135 -0.103
H 2.092 -2.148 2.169 -1.677 2.473 -0.935
H 3.635 -0.839 0.803 1.206 -1.098 0.637
H 2.732 1.400 0.379 1.055 -0.995 -1.547
H 2.725 0.133 -1.153 -0.485 1.011 0.505
H 1.069 2.664 0.676 -0.867 -0.560 -0.375
H -1.286 3.266 0.835 1.364 -3.118 -1.560
H -3.031 1.920 -0.140 0.637 0.359 0.159
H -1.109 0.389 -1.716 0.473 -0.118 -0.259
H -2.766 0.072 -1.511 -0.812 -0.001 -0.440
H -1.079 -3.005 -0.271 0.226 0.111 0.527
H -0.061 -1.816 -1.213 -0.099 -0.215 0.545
H -1.596 -2.268 -1.736 -0.526 -0.143 -0.657

O=C(O)CCC(=S)OCO

Energy above the relaxed shape: 0.488 eV

18
positions, forces
O 0.051 -2.086 0.498 -0.477 0.843 0.549
C -0.713 -1.453 1.218 2.584 -3.975 -0.977
O -0.885 -1.799 2.487 -0.269 0.076 1.583
C -1.556 -0.394 0.783 -1.013 1.989 0.654
C -1.395 -0.057 -0.697 -0.935 -1.628 -0.254
C 0.007 0.302 -1.078 0.243 0.372 -0.866
S 0.575 0.061 -2.623 -0.173 0.193 1.081
O 0.652 0.899 -0.065 0.222 -0.465 -0.765
C 2.039 1.227 -0.298 0.101 0.257 -2.165
O 2.178 2.353 -1.151 -0.153 -0.896 0.666
H -0.301 -2.524 2.788 -0.255 0.547 -0.852
H -2.579 -0.701 1.041 0.125 0.336 -0.206
H -1.270 0.412 1.516 -0.640 -0.130 -1.079
H -2.105 0.733 -0.920 0.231 0.413 -0.219
H -1.732 -0.938 -1.361 0.680 1.285 1.148
H 2.577 0.357 -0.731 -0.658 0.341 0.301
H 2.415 1.462 0.658 0.365 0.487 0.931
H 2.017 2.044 -2.059 0.021 -0.045 0.470

CC(=O)CC[C@@H](Br)C#N

Energy above the relaxed shape: 0.301 eV

17
positions, forces
C -0.202 -1.974 1.726 0.055 -0.027 -0.037
C 0.030 -0.587 1.193 -0.044 0.181 0.005
O -0.259 0.405 1.828 0.006 -0.026 -0.016
C 0.650 -0.491 -0.186 -0.468 -0.904 -0.408
C 0.804 0.879 -0.743 2.353 2.652 3.670
C -0.454 1.675 -0.897 -0.734 -0.170 -0.587
Br -0.107 3.477 -1.552 0.068 -0.106 0.036
C -1.307 0.984 -1.858 -0.398 0.195 -0.077
N -1.956 0.375 -2.596 0.006 -0.063 -0.034
H -0.674 -1.921 2.701 -0.004 0.015 0.012
H 0.748 -2.503 1.805 -0.008 0.000 -0.003
H -0.829 -2.539 1.037 -0.003 0.010 -0.002
H 0.031 -1.059 -0.886 -0.059 -0.360 0.142
H 1.610 -1.013 -0.154 0.011 0.079 -0.040
H 1.426 1.502 0.070 -1.167 -1.212 -1.613
H 1.425 0.932 -1.599 0.261 -0.214 -1.073
H -0.992 1.803 0.037 0.125 -0.055 0.029

O=C1C=CC(=O)C(C2CC2)=C1

Energy above the relaxed shape: 10.466 eV

19
positions, forces
O -0.468 1.569 -3.087 -1.492 -0.980 6.508
C -0.685 1.299 -1.709 2.730 1.095 -9.413
C -1.356 2.195 -0.923 -4.778 5.257 -1.149
C -1.555 2.078 0.371 -0.783 -2.151 1.009
C -1.051 0.840 1.123 3.180 3.072 -42.409
O -1.091 0.822 2.094 -1.390 -3.155 41.179
C -0.137 -0.134 0.005 -1.431 -0.840 8.628
C 0.561 -1.176 0.840 -3.469 13.086 6.959
C 1.949 -1.448 0.350 0.882 -4.432 9.896
C 0.769 -2.253 0.264 2.824 -13.903 -0.649
C -0.018 0.191 -1.212 2.923 -1.616 -4.858
H -2.043 3.061 -1.469 2.271 -2.235 1.053
H -2.324 2.502 0.995 0.073 1.149 -0.312
H 0.357 -1.189 2.069 0.410 0.555 -3.595
H 2.496 -0.955 -0.282 2.347 2.581 -3.727
H 2.524 -1.915 1.426 -0.808 1.903 -3.581
H 0.636 -3.210 0.837 0.868 0.808 -0.217
H 0.552 -2.527 -0.614 -2.640 -1.108 -6.796
H 0.742 -0.322 -1.956 -1.715 0.916 1.472

CC(C)(C)/C=C\C=C\C1CC1

Energy above the relaxed shape: 4.123 eV

29
positions, forces
C 1.533 0.006 -1.757 1.005 -4.651 -1.313
C 0.217 -0.636 -2.067 -2.558 2.168 -3.480
C 0.087 -0.811 -3.639 1.237 0.555 0.986
C -0.086 -1.956 -1.550 1.884 -1.148 5.940
C -1.001 0.308 -1.744 0.040 1.897 -2.776
C -1.328 0.908 -0.614 7.314 -7.145 3.843
C -0.705 0.518 0.836 1.529 -2.203 -4.797
C -1.036 1.013 1.995 -4.024 0.847 -2.864
C -0.655 0.707 3.267 4.098 -0.991 4.439
C 0.487 1.587 3.798 -1.244 -0.937 2.644
C 0.837 0.103 3.487 -3.715 5.166 -0.934
H 1.667 0.975 -2.085 0.333 1.703 -1.255
H 2.337 -0.814 -2.091 -1.252 2.233 0.509
H 1.537 0.017 -0.746 0.735 0.266 3.381
H 0.882 -1.538 -3.948 -0.945 0.403 -0.024
H 0.347 0.186 -4.093 -0.727 -1.045 0.057
H -0.947 -1.165 -3.771 0.617 0.206 -0.784
H 0.593 -2.769 -1.747 0.658 0.008 -0.488
H -1.021 -2.298 -1.781 -2.488 -0.590 -0.887
H -0.116 -1.952 -0.310 0.115 -0.011 -2.930
H -1.562 0.868 -2.670 1.431 -1.846 1.911
H -1.972 1.558 -0.513 -6.555 6.456 0.441
H 0.027 -0.347 0.783 -0.577 1.413 0.106
H -1.990 1.507 1.891 -0.193 1.170 0.370
H -1.346 0.386 4.045 -0.106 0.147 -0.520
H 0.395 1.891 4.883 0.193 -0.497 -1.303
H 0.714 2.434 3.188 0.679 -0.082 -0.570
H 1.303 0.143 2.572 1.544 -1.424 -1.487
H 0.767 -0.519 4.283 0.971 -2.068 1.781

COP(=O)(OC)O[C@@H]1CCC[C@H]1Cl

Energy above the relaxed shape: 4.728 eV

27
positions, forces
C -1.726 -1.779 -2.069 -0.854 -2.823 1.350
O -1.325 -0.515 -2.413 2.652 4.386 2.175
P -0.931 0.624 -1.083 -7.431 -12.008 4.264
O -2.066 0.589 -0.112 0.599 0.309 -1.352
O -0.678 1.895 -1.601 2.735 7.939 -4.532
C -1.688 2.678 -2.172 -2.817 2.965 -1.521
O 0.255 0.026 -0.328 2.062 -0.483 -3.145
C 0.806 0.646 0.775 -0.606 -1.195 4.012
C 2.264 0.255 0.953 1.282 6.285 -3.227
C 2.391 -1.035 1.471 3.247 -4.974 5.797
C 1.091 -1.492 2.031 -3.667 -1.505 -6.625
C 0.219 -0.340 1.925 0.052 4.644 0.578
Cl 0.494 0.700 3.452 -0.337 -0.319 -0.042
H -0.976 -2.433 -1.384 -1.428 1.585 -1.801
H -2.709 -1.766 -1.541 0.744 0.131 0.059
H -1.980 -2.270 -3.038 0.724 -0.052 0.737
H -2.529 2.973 -1.463 1.424 -0.863 -0.297
H -2.255 2.219 -3.061 1.476 0.205 1.287
H -1.242 3.667 -2.490 -0.235 -1.405 0.205
H 0.514 1.740 0.925 0.448 -1.618 -0.374
H 2.713 0.392 -0.051 0.063 -0.276 0.404
H 2.790 1.076 1.564 -0.931 -1.298 -0.671
H 2.925 -0.953 2.517 0.220 -0.091 -2.086
H 2.900 -1.871 0.928 -0.370 1.176 0.156
H 0.573 -2.164 1.136 1.071 1.183 1.598
H 0.767 -2.085 2.795 0.757 -1.441 2.749
H -0.829 -0.394 1.764 -0.875 -0.458 0.304